Calculated proton affinities (isolated molecules, 298.15 K, ±0.02 eV)

**O=C(O)c1ccc(-c2ccccc2)s1**

ion formed,atom,proton affinity (eV)
OC(=[OH+])c1ccc(-c2ccccc2)s1,O,8.840

**O=C(O)c1cccc(C=CCC(F)(F)F)c1**

ion formed,atom,proton affinity (eV)
OC(=[OH+])c1cccc(C=CCC(F)(F)F)c1,O,8.526

**N=C(Cc1cccs1)c1ccc([N+](=O)[O-])cc1**

ion formed,atom,proton affinity (eV)
[NH2+]=C(Cc1cccs1)c1ccc([N+](=O)[O-])cc1,N,9.653

**O=S(=O)(CBr)NCO**

ion formed,atom,proton affinity (eV)
O=S(=[OH+])(CBr)NCO,O,8.239
O=S(=O)(CBr)NC[OH2+],O,8.184

**O=C(CCO)Nc1cccc(O)c1**

ion formed,atom,proton affinity (eV)
OCCC(=[OH+])Nc1cccc(O)c1,O,9.502
O=C(CCO)Nc1cccc([OH2+])c1,O,8.001

**N#CC1CC(Cl)CCC1F**

ion formed,atom,proton affinity (eV)
[NH+]#CC1CC(Cl)CCC1F,N,8.319

**NC(=O)N1CCCCC1=O**

ion formed,atom,proton affinity (eV)
NC(=[OH+])N1CCCCC1=O,O,9.353
NC(=O)N1CCCCC1=[OH+],O,9.345